# Computed proton affinities (gas phase, 298.15 K, from a machine-learned potential, ±2 kJ/mol)

## CC(=O)OC1C=CCC1

ion formed	atom	proton affinity (kJ/mol)
CC(=[OH+])OC1C=CCC1	O	849
CC(=O)[OH+]C1C=CCC1	O	783

## CC(C)(C)C1=CCCC1c1ccc(C#N)cc1

ion formed	atom	proton affinity (kJ/mol)
CC(C)(C)C1=CCCC1c1ccc(C#[NH+])cc1	N	835